Isomers (calculated, gas phase, 298.15 K):

C11H22N2OS2 (±0.03 eV)

| isomer | relative enthalpy (eV) |
| --- | --- |
| NN[C@H]1CC[C@H](CS[C@@H]2CCCSC2)OC1 | 1.204 |
| CN[C@H]1SCC[C@H]2SC[C@@H](CCO)CN[C@@H]21 | 0.531 |
| CS[C@]1(N(C)CN(C)C(C)=O)CC[C@H](C)S1 | 0.101 |
| NCCN[C@H]1[C@@H](O)[C@@H]2CCSC[C@H]2C[C@@H]1S | 0.000 |

C6H10ClNO (±0.008 eV)

| isomer | relative enthalpy (eV) |
| --- | --- |
| C=C(CN)CO/C=C/Cl | 0.015 |
| C=C(CN)CO/C=C\Cl | 0.000 |

C13H8N4O3S (±0.04 eV)

| isomer | relative enthalpy (eV) |
| --- | --- |
| O=C(Cc1nnc([N+](=O)[O-])s1)c1ccc2cccnc2c1 | 1.430 |
| O=C(Nc1nccc2ncsc12)c1ccccc1[N+](=O)[O-] | 0.000 |